Effects of one substituent (computed, gas phase, 298.15 K, ±2 kJ/mol):

Bond dissociation enthalpy

| substituent | molecule | product | bond dissociation enthalpy (kJ/mol) |
| --- | --- | --- | --- |
| chloro | CNC(=O)c1cccc(Cl)c1 | CNC(=O)c1[c]c(Cl)ccc1 + [H] | 470.4 |
| methyl | CNC(=O)c1cccc(C)c1 | CNC(=O)c1[c]c(C)ccc1 + [H] | 462.9 |
| methylsulfonyl | CNC(=O)c1cccc(S(C)(=O)=O)c1 | CNC(=O)c1[c]c(S(C)(=O)=O)ccc1 + [H] | 471.3 |
| ethynyl | C#Cc1cccc(C(=O)NC)c1 | C#Cc1[c]c(C(=O)NC)ccc1 + [H] | 468.1 |
| mercapto | CNC(=O)c1cccc(S)c1 | CNC(=O)c1[c]c(S)ccc1 + [H] | 467.2 |
| benzyl | CNC(=O)c1cccc(Cc2ccccc2)c1 | CNC(=O)c1[c]c(Cc2ccccc2)ccc1 + [H] | 463.2 |
| aminomethyl | CNC(=O)c1cccc(CN)c1 | CNC(=O)c1[c]c(CN)ccc1 + [H] | 465.0 |
| hydroxy | CNC(=O)c1cccc(O)c1 | CNC(=O)c1[c]c(O)ccc1 + [H] | 471.4 |
| acetoxy | CNC(=O)c1cccc(OC(C)=O)c1 | CNC(=O)c1[c]c(OC(C)=O)ccc1 + [H] | 461.3 |
| acetamido | CNC(=O)c1cccc(NC(C)=O)c1 | CNC(=O)c1[c]c(NC(C)=O)ccc1 + [H] | 460.7 |
| methylthio | CNC(=O)c1cccc(SC)c1 | CNC(=O)c1[c]c(SC)ccc1 + [H] | 464.4 |
| ethyl | CCc1cccc(C(=O)NC)c1 | CCc1[c]c(C(=O)NC)ccc1 + [H] | 462.9 |

| substituent | molecule | product | bond dissociation enthalpy (kJ/mol) |
| --- | --- | --- | --- |
| aminomethyl | CC(C)c1ccc(CN)o1 | CC(C)c1[c]cc(CN)o1 + [H] | 500.3 |
| 2-hydroxyethyl | CC(C)c1ccc(CCO)o1 | CC(C)c1[c]cc(CCO)o1 + [H] | 500.9 |
| chloro | CC(C)c1ccc(Cl)o1 | CC(C)c1[c]cc(Cl)o1 + [H] | 501.4 |
| cyclopropyl | CC(C)c1ccc(C2CC2)o1 | CC(C)c1[c]cc(C2CC2)o1 + [H] | 499.7 |
| carbamoyl | CC(C)c1ccc(C(N)=O)o1 | CC(C)c1[c]cc(C(N)=O)o1 + [H] | 502.2 |
| amino | CC(C)c1ccc(N)o1 | CC(C)c1[c]cc(N)o1 + [H] | 497.7 |
| bromo | CC(C)c1ccc(Br)o1 | CC(C)c1[c]cc(Br)o1 + [H] | 501.0 |
| methoxy | COc1ccc(C(C)C)o1 | COc1c[c]c(C(C)C)o1 + [H] | 499.7 |
| vinyl | C=Cc1ccc(C(C)C)o1 | C=Cc1c[c]c(C(C)C)o1 + [H] | 501.2 |
| H | CC(C)c1ccco1 (2-isopropylfuran) | CC(C)c1[c]cco1 + [H] | 501.3 |
| fluoro | CC(C)c1ccc(F)o1 | CC(C)c1[c]cc(F)o1 + [H] | 501.3 |
| ethynyl | C#Cc1ccc(C(C)C)o1 | C#Cc1c[c]c(C(C)C)o1 + [H] | 502.0 |

Deprotonation enthalpy

| substituent | molecule | product | deprotonation enthalpy (kJ/mol) |
| --- | --- | --- | --- |
| 2-furyl | C=CCC(O)(OC)c1ccco1 | C=CCC([O-])(OC)c1ccco1 | 1488.1 |
| H | C=CCC(O)OC | C=CCC([O-])OC | 1518.6 |
| methoxy | C=CCC(O)(OC)OC | C=CCC([O-])(OC)OC | 1478.9 |
| methyl | C=CCC(C)(O)OC | C=CCC(C)([O-])OC | 1517.2 |
| dimethylamino | C=CCC(O)(OC)N(C)C | C=CCC([O-])(OC)N(C)C | 1496.6 |
| 4-nitrophenyl | C=CCC(O)(OC)c1ccc([N+](=O)[O-])cc1 | C=CCC([O-])(OC)c1ccc([N+](=O)[O-])cc1 | 1449.5 |
| 2-thienyl | C=CCC(O)(OC)c1cccs1 | C=CCC([O-])(OC)c1cccs1 | 1479.4 |